# Calculated bond dissociation enthalpies (isolated molecules, 298.15 K, some bonds left out, from a machine-learned potential, ±0.5 kcal/mol)

## CN(C)C1CCCC(Cl)O1

bond	radicals formed	bond dissociation enthalpy (kcal/mol)
C-H	CN(C)C1C[CH]CC(Cl)O1 + hydrogen atom, [H]	99.8
C-H	CN(C)C1CCC[C](Cl)O1 + hydrogen atom, [H]	96.3
C-H	CN(C)[C]1CCCC(Cl)O1 + hydrogen atom, [H]	94.6
C-H	[CH2]N(C)C1CCCC(Cl)O1 + hydrogen atom, [H]	93.8
C-Cl	CN(C)C1CCC[CH]O1 + chlorine atom, [Cl]	85.2
C-N	C[N]C + ClC1CCC[CH]O1	82.9
C-N	methyl radical, [CH3] + C[N]C1CCCC(Cl)O1	80.5

## CC#CCC(=O)C(C)=O

bond	radicals formed	bond dissociation enthalpy (kcal/mol)
C-C	methyl radical, [CH3] + [C]#CCC(=O)C(C)=O	126.3
C-C	[C]#CC + [CH2]C(=O)C(C)=O	115.5
C-H	[CH2]C(=O)C(=O)CC#CC + hydrogen atom, [H]	95.1
C-H	[CH2]C#CCC(=O)C(C)=O + hydrogen atom, [H]	91.3
C-C	CC#CCC(=O)[C]=O + methyl radical, [CH3]	83.6
C-H	CC#C[CH]C(=O)C(C)=O + hydrogen atom, [H]	81.9
C-C	CC#CC[C]=O + acetyl radical, C[C]=O	73.7
C-C	[CH2]C#CC + CC(=O)[C]=O	70.9

## CCCC=CC(=O)CO

bond	radicals formed	bond dissociation enthalpy (kcal/mol)
C-H	CCCC=[C]C(=O)CO + hydrogen atom, [H]	109.7
O-H	CCCC=CC(=O)C[O] + hydrogen atom, [H]	108.3
C-H	CCC[C]=CC(=O)CO + hydrogen atom, [H]	107.2
C-C	[CH2]CC + [CH]=CC(=O)CO	101.9
C-H	[CH2]CCC=CC(=O)CO + hydrogen atom, [H]	101.6
C-C	[CH]=CCCC + O=[C]CO	100.0
C-H	C[CH]CC=CC(=O)CO + hydrogen atom, [H]	99.0
C-C	methyl radical, [CH3] + [CH2]CC=CC(=O)CO	90.3
C-O	[CH2]C(=O)C=CCCC + hydroxyl radical, [OH]	90.3
C-H	CC[CH]C=CC(=O)CO + hydrogen atom, [H]	82.4
C-C	CCCC=C[C]=O + [CH2]O	82.1
C-H	CCCC=CC(=O)[CH]O + hydrogen atom, [H]	80.0
C-C	ethyl radical, [CH2]C + [CH2]C=CC(=O)CO	71.7

## ClCCOCOCOc1ccccc1

bond	radicals formed	bond dissociation enthalpy (kcal/mol)
C-H	ClCCOCOCOc1cc[c]cc1 + hydrogen atom, [H]	113.8
C-H	ClCCOCOCOc1[c]cccc1 + hydrogen atom, [H]	113.0
C-H	ClCCOCOCOc1c[c]ccc1 + hydrogen atom, [H]	112.7
C-O	[O]COCOCCCl + phenyl radical, [c]1ccccc1	100.4
C-H	ClCCO[CH]OCOc1ccccc1 + hydrogen atom, [H]	99.3
C-H	Cl[CH]COCOCOc1ccccc1 + hydrogen atom, [H]	99.3
C-H	ClCCOCO[CH]Oc1ccccc1 + hydrogen atom, [H]	99.0
C-H	ClC[CH]OCOCOc1ccccc1 + hydrogen atom, [H]	94.9
C-O	[O]CCCl + [CH2]OCOc1ccccc1	90.5
C-O	[CH2]OCCCl + [O]COc1ccccc1	89.9
C-O	[O]COCCCl + [CH2]Oc1ccccc1	89.5
C-C	[CH2]Cl + [CH2]OCOCOc1ccccc1	86.9
C-Cl	chlorine atom, [Cl] + [CH2]COCOCOc1ccccc1	85.6
C-O	[CH2]CCl + [O]COCOc1ccccc1	84.9
C-O	[CH2]OCOCCCl + phenoxy radical, [O]c1ccccc1	70.9

## C=CCNC(=O)CC(=O)N=[N+]=[N-]

bond	radicals formed	bond dissociation enthalpy (kcal/mol)
C-H	[CH]=CCNC(=O)CC(=O)N=[N+]=[N-] + hydrogen atom, [H]	111.1
N-H	C=CC[N]C(=O)CC(=O)N=[N+]=[N-] + hydrogen atom, [H]	110.5
C-H	C=[C]CNC(=O)CC(=O)N=[N+]=[N-] + hydrogen atom, [H]	109.5
C-N	C=CC[NH] + [N-]=[N+]=NC(=O)C[C]=O	99.8
C-C	vinyl radical, [CH]=C + [CH2]NC(=O)CC(=O)N=[N+]=[N-]	93.3
C-H	C=CCNC(=O)[CH]C(=O)N=[N+]=[N-] + hydrogen atom, [H]	91.7
C-C	[CH2]C(=O)NCC=C + [N-]=[N+]=N[C]=O	86.5
C-N	allyl radical, [CH2]C=C + [N-]=[N+]=NC(=O)CC([NH])=O	83.3
C-C	C=CCN[C]=O + [CH2]C(=O)N=[N+]=[N-]	82.8
C-H	C=C[CH]NC(=O)CC(=O)N=[N+]=[N-] + hydrogen atom, [H]	79.0
C-N	C=CCNC(=O)C[C]=O + [N]=[N+]=[N-]	78.8

## CSC1CC(S)OC1=O

bond	radicals formed	bond dissociation enthalpy (kcal/mol)
C-H	CSC1[CH]C(S)OC1=O + hydrogen atom, [H]	97.5
C-H	[CH2]SC1CC(S)OC1=O + hydrogen atom, [H]	95.3
C-H	CSC1C[C](S)OC1=O + hydrogen atom, [H]	94.2
C-H	CS[C]1CC(S)OC1=O + hydrogen atom, [H]	86.2
S-H	CSC1CC([S])OC1=O + hydrogen atom, [H]	85.9
C-S	methyl radical, [CH3] + O=C1OC(S)CC1[S]	76.7
C-S	CSC1C[CH]OC1=O + sulfanyl radical, [SH]	73.1
C-S	C[S] + O=C1[CH]CC(S)O1	67.6